**Tautomeric equilibria, calculated (isolated molecules, 298.15 K, from a machine-learned potential, ±0.6 kcal/mol)**

| tautomer A | tautomer B | ΔH (A to B) (kcal/mol) | ΔG (A to B) (kcal/mol) |
| --- | --- | --- | --- |
| CNC1COC(Oc2cnon2)C1=C(C)O | CNC1COC(Oc2cnon2)C1C(C)=O | -5.4 | -5.7 |
| C=C(O)C1C(NC)COC1Oc1cnon1 | CNC1COC(Oc2cnon2)C1C(C)=O | -12.0 | -12.5 |
| O=C(O)c1cccc(C(O)=CC2CC2)c1 | O=C(O)c1cccc(C(=O)CC2CC2)c1 | -8.6 | -8.9 |
| N=C(O)CC=Cc1cccc(Br)c1 | NC(=O)CC=Cc1cccc(Br)c1 | -11.2 | -11.6 |
| NC(O)=CC=Cc1cccc(Br)c1 | NC(=O)CC=Cc1cccc(Br)c1 | -17.0 | -17.2 |
| CN(C)C1=NC([N+](=O)[O-])C=N1 | CN(C)c1nc([N+](=O)[O-])c[nH]1 | -9.6 | -8.9 |
| CN(C)c1ncc([N+](=O)[O-])[nH]1 | CN(C)c1nc([N+](=O)[O-])c[nH]1 | 1.6 | 1.6 |
| CN(C)C1=NC(=[N+]([O-])O)C=N1 | CN(C)c1nc([N+](=O)[O-])c[nH]1 | -8.2 | -8.2 |
| C=C(O)CC(CO)CC(F)(F)F | CC(=O)CC(CO)CC(F)(F)F | -13.1 | -13.6 |
| CC(O)=CC(CO)CC(F)(F)F | CC(=O)CC(CO)CC(F)(F)F | -10.4 | -10.3 |
| COC(=O)c1ccc(C(=N)O)cc1 | COC(=O)c1ccc(C(N)=O)cc1 | -11.3 | -11.6 |